**Electron affinities of radicals (calculated, isolated molecules, 298.15 K, machine-learned potential, ±3 kJ/mol)**

| radical | anion | electron affinity (kJ/mol) |
| --- | --- | --- |
| FC(F)(F)C1C=C[N]C=C1 | FC(F)(F)C1C=C[N-]C=C1 | 187.3 |
| C#CCC(C=C)OC(=O)[CH]OC(F)(F)F | C#CCC(C=C)OC(=O)[CH-]OC(F)(F)F | 227.4 |
| [C]#CCC(C=C)OC(=O)COC(F)(F)F | [C-]#CCC(C=C)OC(=O)COC(F)(F)F | 332.5 |